# Calculated isomers (gas phase, 298.15 K)

## C9H9NO3 (±0.01 eV)

isomer	relative enthalpy (eV)
CC(=O)O/N=C\Oc1ccccc1	0.000
CC(=O)O/N=C/Oc1ccccc1	0.015

## C9H11NO (±0.009 eV)

isomer	relative enthalpy (eV)
COC/C=C/C=C\C=C\C#N	0.071
COC/C=C/C=C/C=C\C#N	0.000
COC/C=C/C=C/C=C/C#N	0.035
COC/C=C/C=C\C=C/C#N	0.061

## C11H16OSSi (±0.03 eV)

isomer	relative enthalpy (eV)
CC(=O)c1cc(S)ccc1[Si](C)(C)C	0.000
C[Si](C)(C)CC(=S)Oc1ccccc1	0.377
C[Si](C)(C)[C@H]1OCSc2ccccc21	0.534
C[Si](C)(C)CC(=O)/C=C/c1cccs1	0.513
C[Si](C)(C)/C=C/C(=O)Cc1cccs1	0.892

## C9H16BrN (±0.009 eV)

isomer	relative enthalpy (eV)
C=C[C@H](Br)C[C@@H](C=C)N(C)C	0.000
C=C[C@H](Br)C[C@H](C=C)N(C)C	0.031